Reaction thermochemistry, computed (gas phase, 298.15 K, ±4 kJ/mol):

reaction: heat of reaction (kJ/mol)
CC(=O)NCNC(=O)c1cccc(Br)c1 + C = CC + O=CNCNC(=O)c1cccc(Br)c1: 39
CC(=O)NCNC(=O)c1cccc(Br)c1 + ClCl = CC(=O)NC(Cl)NC(=O)c1cccc(Br)c1 + Cl: -115